## Electron affinities of radicals, calculated (gas phase, 298.15 K, ±2 kJ/mol)

radical,anion,electron affinity (kJ/mol)
CCC1CC2=C1N=N[N]2,CCC1Cc2[n-]nnc21,310
[C]#Cc1ccnc(C=C)n1,[C-]#Cc1ccnc(C=C)n1,362
C=CC1CCCC([O])N1,C=CC1CCCC([O-])N1,216
C=CC1CCCC(O)[N]1,C=CC1CCCC(O)[N-]1,135
NCC[N]C(=O)c1ccccc1,NCC[N-]C(=O)c1ccccc1,293
C=COC(=O)[CH]COC,C=COC(=O)[CH-]COC,225